Computed bonds broken and formed (isolated molecules, 298.15 K, bond dissociation enthalpies in kcal/mol, ±0.5 kcal/mol)

NC(C=O)C(=O)NCO + hydrogen fluoride (F) → NC(F)C(=O)NCO + formaldehyde (C=O); broken C-C in NC(C=O)C(=O)NCO 71.0, F-H in hydrogen fluoride (F) 136.3; formed C-F in NC(F)C(=O)NCO 102.8, C-H in formaldehyde (C=O) 88.1; ΔH 207.3 - 190.9 = 16.4 kcal/mol

CC#Cc1cnco1 + chloromethane (CCl) → CC#CC + Clc1cnco1; broken C-C in CC#Cc1cnco1 148.2, C-Cl in chloromethane (CCl) 83.6; formed C-C in CC#CC 125.1, C-Cl in Clc1cnco1 101.3; ΔH 231.8 - 226.4 = 5.4 kcal/mol

CC(C)(C)NC(N)=S + hydrogen sulfide (S) → methanethiol (CS) + CC(C)NC(N)=S; broken C-C in CC(C)(C)NC(N)=S 81.6, S-H in hydrogen sulfide (S) 90.9; formed C-S in methanethiol (CS) 74.4, C-H in CC(C)NC(N)=S 93.5; ΔH 172.5 - 167.9 = 4.6 kcal/mol